**Computed reaction thermochemistry (gas phase, 298.15 K, ±0.8 kcal/mol)**

reaction	type	reaction enthalpy (kcal/mol)	Gibbs energy of reaction (kcal/mol)	log10 K
C=CC=CC=CC#N + Cl ⇌ C=CC(Cl)CC=CC#N	addition of hydrogen chloride to the C=C bond	-5.1	5.6	-4.1
O=[N+]([O-])c1ccc(N=CC=CC(F)(F)F)cc1 + ClCl ⇌ O=[N+]([O-])c1ccc(N=CC=CC(F)(F)F)cc1Cl + Cl	chlorination of the aromatic ring	-22.9	-22.0	16.1
CC(CCCl)C(F)(F)F + ClCl ⇌ CC(Cl)(CCCl)C(F)(F)F + Cl	chlorination of a saturated carbon	-26.0	-25.3	18.6
CC(=O)Oc1ccc(CO)nc1 + O[N+](=O)[O-] ⇌ CC(=O)Oc1cnc(CO)cc1[N+](=O)[O-] + O	nitration of the aromatic ring with nitric acid	-24.2	-22.2	16.3
CSC(O)C(=O)CBr + NO ⇌ CSC(O)C(CBr)=NO + O	oxime formation	-9.9	-8.6	6.3
COc1ccc(N(C(=O)O)N(C)C)cc1 + CN ⇌ CNC(=O)N(c1ccc(OC)cc1)N(C)C + O	condensation of the acid with methylamine	-8.2	-7.4	5.5
COc1ccc(COC=CS(C)(=O)=O)cc1 + O[N+](=O)[O-] ⇌ COc1ccc(COC=CS(C)(=O)=O)c([N+](=O)[O-])c1 + O	nitration of the aromatic ring with nitric acid	-27.6	-25.9	19.0
NC(=O)CC(=O)OC(=O)CCF + ClCl ⇌ NC(=O)C(Cl)C(=O)OC(=O)CCF + Cl	chlorination of a saturated carbon	-24.5	-23.2	17.0